Tautomeric equilibria, computed (isolated molecules, 298.15 K, machine-learned potential, ±1.7 kJ/mol)

{"tautomer_a": "COc1nccc(S)n1", "tautomer_b": "COc1nccc(=S)[nH]1", "delta_h_a_to_b_kj_per_mol": -2.8, "delta_g_a_to_b_kj_per_mol": -2.0}
{"tautomer_a": "COc1nccc(S)n1", "tautomer_b": "COc1nc(=S)cc[nH]1", "delta_h_a_to_b_kj_per_mol": 33.1, "delta_g_a_to_b_kj_per_mol": 32.6}